Calculated torsional profiles (isolated molecules, the rest relaxed at each angle, atoms numbered as in the SMILES, hydrogens last, from a machine-learned potential, ±0.4 kJ/mol)

S/C=C/CBr

C2-C3-C4-Br5 angle (degrees): relative energy (kJ/mol)
0: 6
30: 9
60: 10
90: 3
120: 0
150: 7
180: 15
210: 7
240: 0
270: 3
300: 10
330: 9

CC(=N)CF

C1-C2-C4-F5 angle (degrees): relative energy (kJ/mol)
0: 10
30: 9
60: 11
90: 17
120: 18
150: 7
180: 0
210: 7
240: 18
270: 17
300: 11
330: 9

C[Si](C)(C)C1CCCC1

C1-Si2-C5-C6 angle (degrees): relative energy (kJ/mol)
0: 9
30: 4
60: 0
90: 4
120: 9
150: 4
180: 0
210: 4
240: 9
270: 4
300: 0
330: 4